# Geometry (calculated, gas phase, Å, at the energy minimum)

## O[C@H]1CCO[C@H]2[C@H](C[C@@H]3CCCS3)[C@@H](OC(F)(F)F)CO[C@@H]21, C14H21F3O4S

Rotational constants (GHz): 0.284, 0.220, 0.136

43
C14H21F3O4S
O -4.3630 -0.9309 1.8193
C -3.3972 -0.2257 1.0649
C -3.5842 1.2609 1.3012
C -2.4766 2.0538 0.6239
O -1.1909 1.6158 1.0472
C -0.9912 0.2618 0.7083
C 0.4368 -0.1245 1.0564
C 1.4973 0.6878 0.3095
C 1.4989 0.5878 -1.2134
C 2.8082 1.0827 -1.8187
C 2.5460 1.3319 -3.2949
C 1.2954 2.1999 -3.3613
S 0.2025 1.6084 -2.0243
C 0.5816 -1.6286 0.8664
O 1.8490 -2.0247 1.4421
C 2.5971 -2.8432 0.7001
F 1.9546 -3.9672 0.3561
F 3.6726 -3.1722 1.3909
F 2.9978 -2.2750 -0.4483
C -0.5130 -2.4017 1.5906
O -1.7883 -1.9763 1.1557
C -1.9902 -0.6056 1.4619
H -4.1579 -1.8661 1.7350
H -3.5135 -0.4493 -0.0034
H -4.5578 1.5735 0.9231
H -3.5659 1.4459 2.3763
H -2.5430 1.9621 -0.4664
H -2.5355 3.1076 0.8833
H -1.1678 0.1150 -0.3683
H 0.5658 0.0714 2.1266
H 1.3924 1.7356 0.5921
H 2.4754 0.3512 0.6624
H 1.3437 -0.4450 -1.5290
H 3.0966 2.0160 -1.3277
H 3.5999 0.3516 -1.6507
H 3.3869 1.8169 -3.7902
H 2.3610 0.3809 -3.7972
H 1.5347 3.2466 -3.1824
H 0.7736 2.1162 -4.3110
H 0.5670 -1.8895 -0.1925
H -0.4001 -2.2465 2.6697
H -0.4356 -3.4642 1.3749
H -1.8632 -0.4447 2.5413

## O[C@H]1CCO[C@H]2[C@@H](C[C@@H]3CCCS3)[C@@H](OC(F)(F)F)CO[C@@H]21, C14H21F3O4S

Rotational constants (GHz): 0.316, 0.189, 0.146

43
C14H21F3O4S
O -1.8565 4.4408 0.9092
C -0.8553 3.4782 1.1710
C -1.0380 2.9618 2.5899
C -0.0997 1.7968 2.8860
O -0.1979 0.7532 1.9225
C 0.1113 1.2738 0.6439
C 0.2525 0.1864 -0.4357
C 0.5645 -1.1854 0.1486
C 0.9944 -2.2205 -0.8867
C 1.3841 -3.5543 -0.2455
C 2.8557 -3.4639 0.1377
C 3.5752 -2.9557 -1.1023
S 2.4823 -1.6853 -1.8208
C -0.9368 0.2005 -1.3852
O -2.1066 -0.2577 -0.6515
C -2.9190 -1.0844 -1.3096
F -2.3344 -2.2555 -1.6085
F -3.9709 -1.3347 -0.5528
F -3.3482 -0.5774 -2.4750
C -1.1799 1.6008 -1.9602
O -0.7713 2.6544 -1.0960
C -0.9574 2.2837 0.2586
H -1.8155 4.6382 -0.0305
H 0.1403 3.9250 1.0540
H -2.0743 2.6388 2.6985
H -0.8617 3.7663 3.3047
H 0.9381 2.1512 2.9185
H -0.3380 1.3460 3.8461
H 1.0728 1.8026 0.7117
H 1.1035 0.4837 -1.0554
H 1.3577 -1.0673 0.8883
H -0.3120 -1.5584 0.6816
H 0.1973 -2.3805 -1.6104
H 0.7434 -3.7651 0.6116
H 1.2515 -4.3587 -0.9710
H 3.2532 -4.4276 0.4558
H 2.9892 -2.7573 0.9576
H 4.5374 -2.5013 -0.8798
H 3.7205 -3.7544 -1.8280
H -0.7669 -0.4880 -2.2125
H -0.5981 1.7134 -2.8738
H -2.2403 1.7033 -2.2005
H -1.9459 1.8344 0.3958

## C[S@](=O)c1cc(CC(=O)O)n[nH]1, C6H8N2O3S

Rotational constants (GHz): 2.203, 0.381, 0.341

20
C6H8N2O3S
C -0.3571 -3.1369 -1.1228
S 1.3454 -2.5679 -1.0456
O 2.0195 -3.3644 0.0100
C 0.9956 -1.0179 -0.2615
C 0.4365 0.1766 -0.6584
C 0.4900 0.9758 0.5023
C 0.0388 2.3823 0.6944
C -1.3815 2.6307 0.2561
O -2.0535 1.9112 -0.4333
O -1.8223 3.8187 0.7160
N 1.0491 0.3257 1.5231
N 1.3469 -0.8845 1.0317
H -0.3393 -4.1242 -1.5781
H -0.7486 -3.1820 -0.1093
H -0.9304 -2.4427 -1.7346
H 0.0244 0.4312 -1.6175
H 0.6618 3.0767 0.1256
H 0.1420 2.6592 1.7414
H -2.7200 3.9246 0.3761
H 1.8027 -1.5919 1.5845

## O=C(Nc1cocc1/C=N/O)c1cc2ncccc2cn1, C14H10N4O3

Rotational constants (GHz): 0.696, 0.148, 0.122

31
C14H10N4O3
O -1.3497 2.2443 0.3916
C -0.5580 1.3437 0.1649
N 0.7370 1.5448 -0.1752
C 1.3020 2.8054 -0.2977
C 0.7380 4.0293 -0.1134
O 1.6723 5.0048 -0.3413
C 2.8239 4.3913 -0.6690
C 2.6756 3.0380 -0.6642
C 3.7016 2.0693 -0.9733
N 3.4307 0.8193 -0.9375
O 4.5562 0.0614 -1.2719
C -0.9517 -0.1007 0.2469
C -2.2426 -0.4186 0.5794
C -2.6058 -1.7792 0.6628
N -3.8852 -2.1130 0.9944
C -4.1659 -3.3941 1.0614
C -3.2394 -4.4367 0.8145
C -1.9544 -4.1101 0.4794
C -1.6098 -2.7435 0.3961
C -0.3115 -2.2868 0.0595
N 0.0178 -1.0214 -0.0164
H 1.3239 0.7384 -0.3486
H -0.2460 4.3482 0.1613
H 3.6654 5.0250 -0.8820
H 4.6993 2.4094 -1.2378
H 4.2289 -0.8387 -1.2123
H -2.9645 0.3597 0.7757
H -5.1860 -3.6435 1.3271
H -3.5602 -5.4647 0.8947
H -1.2083 -4.8682 0.2808
H 0.4667 -3.0130 -0.1500

## CC(=O)Nc1cc(Cl)ncc1C(=O)Cl, C8H6Cl2N2O2

Rotational constants (GHz): 0.550, 0.442, 0.245

20
C8H6Cl2N2O2
C -2.4493 1.7021 1.5148
C -1.0723 1.0909 1.5133
O -0.3421 1.1042 2.4781
N -0.7470 0.4928 0.3050
C 0.4053 -0.1883 -0.0228
C 1.4539 -0.3690 0.8806
C 2.5692 -1.0697 0.4508
Cl 3.8603 -1.2902 1.5710
N 2.7458 -1.5956 -0.7528
C 1.7455 -1.4218 -1.6091
C 0.5601 -0.7400 -1.3248
C -0.4943 -0.5969 -2.3358
O -1.5403 -0.0259 -2.1900
Cl -0.1742 -1.3435 -3.9081
H -2.5008 2.4379 2.3097
H -2.6913 2.1641 0.5597
H -3.1828 0.9205 1.7116
H -1.4268 0.5526 -0.4399
H 1.3945 0.0256 1.8785
H 1.8866 -1.8500 -2.5898

## C#C[C@H]1CC[C@H](C(=O)OC)N(CCCc2ccccc2)C1, C18H23NO2

Rotational constants (GHz): 0.623, 0.156, 0.135

44
C18H23NO2
C 1.8156 -2.4880 -0.9573
C 1.6545 -2.1193 0.1799
C 1.4762 -1.6668 1.5621
C 2.7026 -0.8888 2.0581
C 2.8190 0.4553 1.3504
C 1.5196 1.2471 1.4792
C 1.3667 1.7575 2.9204
O 2.2801 1.9433 3.6839
O 0.0874 2.0164 3.2345
C -0.1032 2.5328 4.5575
N 0.4197 0.4578 0.9656
C -0.8130 1.1589 0.6360
C -1.5276 0.5144 -0.5453
C -0.6866 0.5102 -1.8210
C -1.3563 -0.2545 -2.9276
C -1.3207 -1.6510 -2.9320
C -1.9736 -2.3779 -3.9199
C -2.6758 -1.7178 -4.9241
C -2.7180 -0.3288 -4.9307
C -2.0629 0.3947 -3.9384
C 0.2320 -0.7820 1.6906
H 1.9572 -2.8064 -1.9606
H 1.3350 -2.5485 2.1913
H 3.6053 -1.4794 1.9077
H 2.5927 -0.7252 3.1327
H 3.6414 1.0301 1.7704
H 3.0060 0.2985 0.2883
H 1.5904 2.1493 0.8651
H 0.4498 3.4596 4.6840
H -1.1694 2.7028 4.6517
H 0.2397 1.8122 5.2956
H -0.5468 2.1859 0.3767
H -1.4915 1.2184 1.4951
H -2.4654 1.0475 -0.7202
H -1.8047 -0.5136 -0.3005
H -0.5057 1.5401 -2.1386
H 0.2807 0.0622 -1.5905
H -0.7730 -2.1658 -2.1519
H -1.9343 -3.4585 -3.9074
H -3.1839 -2.2811 -5.6939
H -3.2613 0.1922 -5.7069
H -2.0999 1.4769 -3.9488
H 0.0331 -0.6102 2.7615
H -0.6309 -1.3012 1.2777